## Calculated geometry (gas phase, Å, at the energy minimum)

34
C13H16N4O
H 0.2570 -1.7678 0.7123
O 0.7698 -1.8095 -1.8931
C 3.1831 2.1281 -1.1871
H 2.9856 -2.4402 -1.1804
H -0.0534 0.8411 2.2603
H -2.6358 -0.0151 3.5174
C 3.4096 0.6584 -1.1142
N 3.2818 -1.4833 -1.0950
H -5.5413 0.2586 0.3866
H 2.4056 2.3710 -1.9107
C -3.5016 0.0821 -0.2274
C -1.8480 -0.0602 1.5334
H 0.8548 0.1744 -2.4637
N 4.6311 0.1289 -0.8147
H -0.1834 -1.8925 -1.7611
C 0.4757 -0.7104 0.8711
C -4.2095 0.1341 2.0710
H 4.1024 2.6246 -1.4877
H 1.5278 -0.6228 1.1408
H -1.4109 0.3713 -1.6453
C -0.4104 -0.1527 1.9760
C 0.2208 0.0425 -0.4238
C -2.8842 0.0158 2.4637
H -0.3403 -0.7753 2.8683
C -2.1676 -0.0299 0.1731
H -3.7364 0.0920 -1.2846
H 2.8833 2.5355 -0.2213
N 4.5504 -1.1721 -0.8090
H -4.9940 0.1958 2.8109
C -4.5150 0.1699 0.7131
C 1.0743 -0.4604 -1.5941
C 2.5310 -0.3821 -1.2994
H 0.4574 1.1046 -0.2687
N -1.1697 -0.1543 -0.8167
SMILES: Cc1nn[nH]c1[C@@H](O)[C@@H]1CCc2ccccc2N1

34
C13H16N4O
H -3.2995 -0.9318 1.1400
C -1.1528 0.0061 -1.2426
C -2.2696 -0.9893 0.7864
C -0.0069 0.0463 0.9364
H -1.2972 -0.3319 2.6045
H 2.6829 -1.9849 0.2537
C -3.1954 -0.9152 -2.9097
N 4.3505 0.5816 0.3662
H -1.8295 0.9770 1.5550
C 2.3066 0.9875 1.1287
H -4.0730 -1.6861 -1.1136
H 0.4488 -0.9515 0.9741
H 4.1649 -1.8723 1.1965
H -0.0299 2.3860 0.7228
C -2.1160 -0.2193 -3.4477
H -0.2733 0.7982 -3.0311
H 2.5828 3.0544 0.8031
C -3.2382 -1.1457 -1.5424
H -2.0635 -0.0302 -4.5104
H -3.9913 -1.2702 -3.5479
N -0.1296 0.5358 -0.4303
C 0.9087 1.0245 1.6769
H 0.7604 0.5449 -0.9107
O 0.3981 2.3427 1.5899
N 4.1695 1.8699 0.2849
H 2.5973 -1.7226 1.9958
C -2.2251 -0.7018 -0.6926
H -1.9335 -2.0141 0.9677
C -1.1061 0.2420 -2.6194
H 0.9231 0.7568 2.7352
C -1.3893 -0.0209 1.5634
N 2.9385 2.1159 0.7419
C 3.2302 -0.0043 0.8810
C 3.1573 -1.4775 1.0943
SMILES: Cc1nn[nH]c1[C@@H](O)[C@H]1CCc2ccccc2N1

25
C8H15NO
H 1.5977 -1.7068 1.6763
H -1.8694 -2.0669 -1.1469
C 2.2648 -0.9986 1.1825
H 2.4396 -0.1391 -0.7955
C -0.7409 0.0904 0.2088
C -2.3606 -1.1053 -1.2909
H 0.3110 0.6549 2.2391
N 1.0493 0.9969 1.6326
O -1.3438 -0.2420 1.2075
H -3.1404 -1.0131 -0.5376
H -2.8241 -1.0993 -2.2767
H -0.5735 -0.0641 -1.9016
C 2.2987 0.3077 1.9700
C -2.0630 1.3941 -1.4005
C 1.6640 -0.5435 -0.1457
H 3.1462 0.9169 1.6468
H -2.8706 1.5288 -0.6813
H 3.2407 -1.4667 1.0628
C 0.6870 0.5956 0.2764
H -2.4857 1.4279 -2.4036
H 0.7775 1.4329 -0.4203
H 2.3750 0.1733 3.0469
H 1.1646 -1.3468 -0.6872
C -1.3751 0.0453 -1.1662
H -1.3689 2.2275 -1.2957
SMILES: CC(C)C(=O)[C@@H]1CCCN1

61
C20H37N3O
H 2.0267 -2.1669 1.6578
H -5.0039 -2.1177 -0.5106
H 1.7456 4.0087 3.0916
H 1.0464 1.3875 -2.5783
H 1.9486 0.9676 -0.3587
C 3.0015 1.1088 2.1293
H 2.0820 -0.3839 3.3622
C 0.1979 3.0968 -0.4343
H -0.3201 -2.4192 -1.4260
C 1.7209 1.7526 1.6074
H -3.3249 1.0596 -1.5957
C -3.1004 -3.2269 -2.3817
O 4.0487 -0.8276 2.9662
H 3.7191 -2.8850 2.9325
C 0.9414 -0.4934 0.8411
H -3.5263 -4.1391 -1.9665
H 2.7213 3.2549 0.4550
H 0.9626 1.7446 2.4017
C 2.2234 -1.1360 1.3592
H -1.2076 -4.3228 -2.4583
H -0.0377 0.2474 -3.3528
C -2.9039 0.6110 -0.6772
C -0.8749 -2.1696 -2.3321
N 2.3818 4.0926 2.3074
C 3.9682 -2.0730 3.6195
H 4.9450 -2.2692 4.0529
C -0.6875 0.9569 -1.4118
H 0.8153 4.7528 0.5956
N 0.6818 3.7636 0.7633
H 1.0074 -0.2844 -2.0293
H 0.5350 -1.0760 0.0185
H 3.3844 1.6468 2.9976
C -1.6427 -3.4063 -2.8528
H 3.7761 1.1436 1.3561
H -2.5598 -2.5016 -0.4413
C 1.1691 0.9550 0.4155
C 1.9405 3.2196 1.2351
H 3.2209 -2.0492 4.4196
H 0.9189 3.1715 -1.2652
H -0.7201 3.5917 -0.7549
H -2.6668 1.4370 -0.0090
C -1.9707 -1.1594 -1.9619
N -1.6543 -0.0921 -1.0078
H -1.2575 1.7437 -1.9355
C 2.7929 -0.3401 2.5227
C -3.0184 -2.1072 -1.3569
H -0.8427 1.5969 0.6393
H -3.5790 -0.6663 0.9040
H -3.7403 -2.9166 -3.2106
C -4.3079 -1.4179 -0.9771
H 2.9774 -1.1633 0.5665
C -3.9604 -0.2716 -0.0404
H -4.8377 0.3366 0.1854
C 0.3936 0.5338 -2.3963
H -1.5859 -3.4712 -3.9381
H 0.1733 -0.5096 1.6217
H -2.3959 -0.7367 -2.8942
H -4.7930 -1.0273 -1.8778
H 3.3045 3.8351 2.6277
H -0.1640 -1.8151 -3.0689
C -0.0876 1.6256 -0.1504
SMILES: CO[C@@H]1CC[C@@H]2[C@@H](C1)[C@H](N)NC[C@H]2[C@@H](C)N1CCC[C@H]2CCC[C@@H]21

61
C20H37N3O
H 1.1101 -0.5221 -0.2387
H -1.7941 1.6910 2.8091
H 2.0453 -0.4622 -4.4800
H -4.2601 -0.3649 -2.5641
H -3.0793 -0.9127 -0.4721
H -0.3099 -3.7725 0.5137
H -0.5552 -1.5468 -5.3740
H 3.3151 0.9825 4.0076
C 1.4844 -1.9810 1.2657
H 1.5892 -1.8076 -2.1240
H -2.8671 -2.1685 -1.6942
C 2.2469 -0.2769 2.7973
H -2.8690 0.2607 -4.5951
C -0.4680 -3.2098 -0.4045
H -1.3552 -3.6174 -0.8890
C 0.4788 4.7357 3.9037
H 0.4864 3.3958 1.7591
H -1.7353 0.6406 0.5491
N -1.1628 -0.9591 -1.2746
H 1.2537 -0.0826 -2.2751
H -0.0077 0.1124 -5.5383
H -1.4868 -1.6697 0.6258
C 1.3268 0.7637 2.1616
C 0.9957 -1.0699 -2.6624
H -0.4357 -0.4336 2.3642
H 0.9164 5.2299 3.0301
H 3.2194 -0.9153 1.1643
C -1.0140 -0.3358 -3.6519
H 1.8613 -2.7359 0.5773
H 1.5094 -2.1286 -4.4931
H 0.4092 1.3676 4.0222
C -0.5136 -1.2620 -2.5436
H 0.9420 -2.5118 2.0549
H -0.3538 1.6013 0.1046
H -2.7540 -1.4518 -4.2041
N 2.6342 -1.3335 1.8810
H -1.9138 2.9077 1.5450
O -0.4990 3.7988 3.5175
H -0.7468 -2.2969 -2.8623
C 0.5360 -1.0136 0.5496
C -0.0365 2.8566 2.5635
C -0.1170 -0.7077 -4.8306
H 1.8967 1.2400 1.3528
C 1.2308 -1.1214 -4.1852
C 0.0994 0.0738 1.5459
C -2.5107 -0.4464 -3.8448
H 1.6821 -0.7645 3.6078
H -0.7792 0.6842 -3.3261
C -3.1828 -0.2044 -2.4983
H 4.0838 -0.4002 3.6168
H -3.0206 0.8309 -2.1893
H 0.3831 -3.3916 -1.0593
C 0.9155 1.8359 3.1707
C -2.6090 -1.1271 -1.4332
C -1.2501 2.1636 1.9863
H 1.2837 4.2796 4.4859
C -0.6734 -1.7211 -0.1052
H 1.8027 2.3450 3.5505
C -0.8457 1.1182 0.9545
N 3.4862 0.3319 3.2539
H -0.0181 5.4795 4.5205
SMILES: CO[C@@H]1CC[C@@H]2[C@@H](C1)[C@H](N)NC[C@H]2[C@H](C)N1CCC[C@@H]2CCC[C@H]21

16
C3H6NO5P
H 1.7828 3.4249 -1.0602
O 2.6742 1.6436 0.5907
P 1.2902 1.7764 0.1697
C 0.0498 -1.4935 -0.0581
O 0.9749 3.0544 -0.6960
H 2.0352 -1.0305 -0.6286
H 0.3009 -2.5309 0.1093
O 0.2041 1.7636 1.2724
H -0.5680 1.1827 1.0441
H -3.2381 -1.7807 0.1626
H -2.0433 -2.9104 -0.3791
C 1.0198 -0.6844 -0.4885
C -1.3438 -1.0636 0.1978
N -2.2735 -2.0291 0.0373
O -1.6654 0.0634 0.5657
O 0.8002 0.6142 -0.8390
SMILES: NC(=O)/C=C\OP(=O)(O)O